Tautomeric equilibria, calculated (gas phase, 298.15 K, ±0.02 eV):

tautomer A: tautomer B; ΔH (A to B) (eV); ΔG (A to B) (eV); B at equilibrium (%)
Nc1ccc(CC#CO)cc1: Nc1ccc(CC=C=O)cc1; -1.336; -1.280; >99
COc1ncc(F)[nH]1: COc1nc(F)c[nH]1; -0.203; -0.200; >99
O=S(=O)(C=CO)NCC1CC1: O=CCS(=O)(=O)NCC1CC1; -0.133; -0.159; >99
CNC(CC#N)=C1C=CC(=N)C=C1: CN=C(CC#N)c1ccc(N)cc1; -0.901; -0.892; >99
CNC(=CC#N)c1ccc(N)cc1: CN=C(CC#N)c1ccc(N)cc1; 0.230; 0.212; <1
O=CC(=O)C(O)OCS: O=CC(O)C(=O)OCS; -0.806; -0.783; >99
O=CC(O)=C(O)OCS: O=CC(O)C(=O)OCS; -0.467; -0.472; >99
O=C(OCS)C(O)=CO: O=CC(O)C(=O)OCS; 0.043; 0.057; 10
O=C(CO)C(=O)OCS: O=CC(O)C(=O)OCS; -0.032; -0.017; 66
CC(O)=C1CCCC(c2ccccc2)N1: CC(=O)C1CCCC(c2ccccc2)N1; -0.365; -0.331; >99
C=C(O)C1CCCC(c2ccccc2)N1: CC(=O)C1CCCC(c2ccccc2)N1; -0.474; -0.513; >99
C=C(O)NC1CCCC(N)O1: CC(=O)NC1CCCC(N)O1; -1.036; -1.079; >99
CC(O)=NC1CCCC(N)O1: CC(=O)NC1CCCC(N)O1; -0.580; -0.630; >99
C=C(O)C(N)(O)Cc1ccc(F)cc1: CC(=O)C(N)(O)Cc1ccc(F)cc1; -0.488; -0.526; >99